## Geometry (calculated, isolated molecules, Å, at the energy minimum)

24
C10H11FOS
H 3.3710 -2.2338 -1.1710
F 1.6678 -3.2138 -0.7945
C 0.6182 -0.7009 -0.6546
C 2.3526 -2.2854 -1.5572
C 1.6010 1.3486 -2.2539
S -3.1570 0.5624 1.9955
H 2.3816 -2.6563 -2.5817
H 0.0647 2.5632 -1.3696
H 0.2500 -1.5097 -0.0407
C 1.6908 -0.9385 -1.4974
C -1.7395 0.0037 1.0895
H -2.2157 -0.7578 3.7550
H -1.4932 -1.0451 1.2000
H -3.2113 0.5974 4.3503
C -1.1226 0.8589 0.2704
C -2.4539 0.2973 3.6307
H 1.9825 2.1452 -2.8765
O -3.2571 2.0268 1.8056
C 0.0179 0.5639 -0.6007
C 0.5227 1.5840 -1.4067
H -1.5653 0.9174 3.7240
H 3.0199 -0.0929 -2.9646
C 2.1832 0.0915 -2.3026
H -1.5081 1.8739 0.2508
SMILES: C[S@@](=O)/C=C/c1cccc(CF)c1

24
C10H11FOS
C -0.1055 0.9004 0.1006
S -0.1851 -1.6206 -1.7364
H 1.7524 3.0016 1.9953
H -0.4877 0.8082 -0.9095
H -1.3176 -3.4917 -2.6692
C -1.2784 -1.2183 0.7527
C -0.4493 -0.0481 1.0650
C 1.0439 2.9792 -0.6404
C -1.2865 -1.9415 -0.3758
H -1.9559 -1.5327 1.5400
H -1.9836 -2.7615 -0.4990
F 1.7730 4.0363 -0.1258
H 0.3310 -3.2823 -3.3166
C 1.1399 2.1501 1.7411
C 0.6917 1.9929 0.4360
C 0.7777 1.2216 2.7147
H -0.3011 -0.5815 3.1419
H 0.1074 -3.9875 -1.6916
O -0.8771 -0.7323 -2.7081
H 1.1147 1.3522 3.7331
H 0.1447 3.3889 -1.0998
C -0.2806 -3.2764 -2.4185
H 1.6493 2.5066 -1.4135
C -0.0173 0.1366 2.3838
SMILES: C[S@@](=O)/C=C\c1cccc(CF)c1

26
C10H13NOS
H -1.6785 -3.4917 -2.4450
H 3.2952 2.5318 0.4231
H -1.1386 1.2622 3.0202
H -0.5510 -0.5108 0.9788
C 0.3976 -2.2049 -1.1344
N -2.2646 1.7991 1.3696
H 1.2886 3.2865 1.6550
C 1.3155 2.2936 1.2242
H -2.6752 -2.1379 -3.0387
C 1.3858 -0.2532 0.0939
C 0.2232 1.4473 1.3828
H -0.8903 2.9055 2.4709
C -1.0193 1.8787 2.1282
O -2.0896 -1.8204 -0.2410
C 2.4881 0.6016 -0.0291
H 3.3625 0.2741 -0.5761
H -0.9800 -2.2844 -3.5800
C 2.4479 1.8693 0.5294
C 0.2768 0.1704 0.8244
C 1.4198 -1.5814 -0.5307
H 2.3706 -2.1034 -0.4984
S -1.1908 -1.4302 -1.3619
H -2.4573 0.8400 1.1054
C -1.6729 -2.4490 -2.7569
H 0.5086 -3.2115 -1.5194
H -2.1722 2.3187 0.5059
SMILES: C[S@@](=O)/C=C\c1cccc(CN)c1

22
C9H10O2S
H -1.5930 -1.4466 0.1582
H -1.7246 -0.8645 -4.0907
C -1.7474 -1.2714 -1.9684
C -1.2702 -0.9037 -0.7183
H 2.4156 -0.7474 2.9689
H 2.2300 -0.2853 4.6888
H 0.4777 1.8459 -3.9253
C 1.7103 -0.5721 3.7781
S 0.6612 0.8149 3.3160
C 0.1630 0.6159 0.6866
C -0.3833 0.1693 -0.5977
C -0.0396 0.0501 1.8786
O 1.5609 1.8949 2.8517
C -0.4764 0.4807 -2.9969
O -0.1196 1.1269 -4.1420
H 0.8015 1.4943 0.6736
C 0.0065 0.8577 -1.7492
C -1.3572 -0.5875 -3.1137
H -0.6638 -0.8151 2.0622
H 1.0910 -1.4490 3.9590
H -2.4360 -2.0998 -2.0556
H 0.6933 1.6918 -1.6637
SMILES: C[S@@](=O)/C=C/c1cccc(O)c1

22
C9H10O2S
H 0.2888 -3.8699 1.9318
H 1.6800 -3.1251 2.7628
C 0.6838 -2.9526 2.3640
C -0.8661 -1.7336 0.6068
C -0.9821 2.9340 -0.7854
C -0.8290 0.5483 -0.4637
H -2.5200 -0.7847 -0.2033
H 0.7764 3.8877 -1.5988
C 1.0325 1.7771 -1.3821
S 0.8528 -1.7247 1.0682
H -2.5722 1.7185 -0.0042
H 0.0274 -2.5646 3.1410
H 1.0249 -0.3496 -1.1108
C 0.4677 0.5714 -0.9843
H -1.4293 -2.6266 0.8494
H -1.5461 3.8530 -0.7143
C 0.3152 2.9646 -1.2794
O 1.6387 -2.3721 -0.0174
H 2.6807 0.9682 -1.8843
C -1.5612 1.7356 -0.3878
O 2.2917 1.8464 -1.8946
C -1.4547 -0.7014 -0.0137
SMILES: C[S@@](=O)/C=C\c1cccc(O)c1

22
C9H10OS2
H -1.3893 -0.1474 -1.6731
C 1.7924 -0.4557 -0.5386
H 0.6813 1.0313 1.3204
H -2.1106 1.0231 0.0474
C 0.4552 -0.0557 -0.5611
H -2.2840 0.1461 3.1101
C -0.0367 0.7592 0.5527
H -0.4527 -1.5351 -3.4747
H 4.3525 -1.2072 -0.4190
H 1.9066 -2.2466 -3.4143
C 1.5053 -1.6339 -2.6187
O -0.4391 2.2354 2.9880
C 0.1739 -1.2326 -2.6478
C 2.3212 -1.2434 -1.5590
H -3.6494 0.9109 2.2272
H -3.1499 1.5445 3.8179
S 4.0000 -1.7783 -1.5747
C -2.8082 1.0753 2.8987
H 2.4181 -0.1467 0.2887
C -1.2870 1.1922 0.7293
C -0.3532 -0.4513 -1.6316
S -1.6463 2.2159 2.1321
SMILES: C[S@@](=O)/C=C/c1cccc(S)c1